Conformers (calculated, gas phase, atoms numbered as in the SMILES, hydrogens last, machine-learned potential, ±0.4 kJ/mol):

O=S(=O)(N[C@H]1CCCC[C@@H]2CCS[C@H]21)c1ccoc1

conformer,shape,relative energy (kJ/mol)
1,O1-S2-N4-C5 173°; S2-N4-C5-C6 85°; O1-S2-C15-C16 -44°,0.0
2,O1-S2-N4-C5 -65°; S2-N4-C5-C6 71°; O1-S2-C15-C16 -178°,0.5
3,O1-S2-N4-C5 149°; S2-N4-C5-C6 71°; O1-S2-C15-C16 44°,2.2
4,O1-S2-N4-C5 151°; S2-N4-C5-C6 62°; O1-S2-C15-C16 48°,2.8
5,O1-S2-N4-C5 174°; S2-N4-C5-C6 81°; O1-S2-C15-C16 160°,3.8

CO[C@]1(F)c2cncnc2C[C@@H]1S(N)(=O)=O

conformer,shape,relative energy (kJ/mol)
1,C1-O2-C3-F4 -43°; C11-C12-S13-N14 -69°; C12-S13-N14-H25 -95°,0.0
2,C1-O2-C3-F4 61°; C11-C12-S13-N14 -59°; C12-S13-N14-H25 -56°; hydrogen bond N14-H···O2 2.19 Å,4.4
3,C1-O2-C3-F4 -49°; C11-C12-S13-N14 60°; C12-S13-N14-H25 -117°,6.0
4,C1-O2-C3-F4 47°; C11-C12-S13-N14 178°; C12-S13-N14-H25 56°; hydrogen bond N14-H···O2 2.14 Å,10.7
5,C1-O2-C3-F4 156°; C11-C12-S13-N14 -172°; C12-S13-N14-H25 88°,10.8